**Geometry, computed (isolated molecules, Å, at the energy minimum)**

CO[C@@]1(C(=O)O)[C@@H](C#N)C[C@@H](N)[C@@]1(F)Br, C8H10BrFN2O3

Rotational constants (GHz): 0.603, 0.475, 0.413

25
C8H10BrFN2O3
C 1.963 1.237 -0.056
C 1.470 -1.203 0.061
C -1.286 -0.171 -1.332
O -0.809 1.715 0.084
C -0.598 -0.490 1.037
H 2.230 -1.072 0.828
Br 0.092 0.380 2.621
N 2.679 2.068 0.312
F -1.917 -0.759 1.259
H 1.856 -1.883 -0.692
C -0.401 0.410 -0.198
H 1.196 0.144 -1.642
H -0.398 -2.267 -0.058
C 0.198 -1.758 0.702
H 0.456 2.818 -1.154
H 0.914 -2.246 2.538
H -2.648 0.877 -0.579
H -0.381 -3.134 2.081
H -1.061 3.577 -0.649
O -2.546 0.266 -1.322
N 0.470 -2.702 1.750
C 1.095 0.175 -0.559
C -0.605 2.651 -0.980
H -1.087 2.317 -1.900
O -0.881 -0.948 -2.151

CO[C@@]1(C(=O)O)[C@@H](C#N)C[C@H](N)[C@@]1(F)Br, C8H10BrFN2O3

Rotational constants (GHz): 0.684, 0.427, 0.347

25
C8H10BrFN2O3
H 2.081 -0.655 0.668
H 3.467 1.171 0.994
O -2.085 1.529 -1.241
C 0.404 0.061 1.834
H -1.223 1.243 1.000
H 2.296 2.061 1.701
C -0.916 -2.179 -1.118
H -1.170 -2.717 -0.208
C -0.297 0.078 -0.521
H 0.442 -0.934 2.270
C -1.234 0.735 -1.536
C 1.635 0.300 0.935
H -1.584 0.832 -3.359
F 0.696 2.186 -0.148
O -0.978 0.341 -2.789
N -2.804 -1.372 1.558
N 2.637 1.117 1.570
C 1.021 0.868 -0.353
H -0.503 -2.863 -1.852
C -0.836 0.228 0.926
H -1.816 -1.722 -1.526
C -1.938 -0.666 1.263
H 0.379 0.782 2.648
Br 2.220 0.788 -1.851
O 0.104 -1.210 -0.865

NC(=O)N(N)[C@@H]1CN([C@@H](N)B(O)O)[C@H](F)O1, C5H13BFN5O4

Rotational constants (GHz): 1.109, 0.273, 0.252

29
C5H13BFN5O4
H -0.240 1.537 2.767
N -0.373 -2.220 -0.591
O 1.442 -1.068 0.393
H 0.517 2.614 -1.569
H 1.326 2.748 0.588
N -0.461 -4.383 -1.413
H -1.022 0.253 -0.577
O -1.124 4.252 1.517
B -0.556 3.021 1.633
H -0.161 -1.884 1.397
O -0.701 2.382 2.814
O -0.496 -4.009 0.828
H -0.214 -3.987 -2.301
H 2.548 0.595 0.759
C 0.016 -1.350 0.470
C -0.422 -3.594 -0.312
H -1.456 0.105 1.135
N 0.465 0.909 0.780
H 0.877 -1.408 -1.897
H -0.815 3.363 -0.942
C 0.312 2.338 0.473
H -0.398 -5.368 -1.250
N -0.205 2.565 -0.867
C -0.641 0.025 0.419
C 1.629 0.275 0.278
H -0.708 -1.155 -2.226
F 1.831 0.589 -1.097
N -0.040 -1.843 -1.905
H -0.931 4.698 0.694

NC(=O)N(N)[C@@H]1CN([C@H](N)B(O)O)[C@@H](F)O1, C5H13BFN5O4

Rotational constants (GHz): 0.917, 0.304, 0.267

29
C5H13BFN5O4
H 0.366 2.073 -1.189
O -1.698 -0.872 -3.575
F -0.569 3.066 0.236
O 1.368 -0.089 3.886
H -2.642 -0.711 -3.461
H 1.709 -1.773 0.072
N -1.163 0.909 -0.273
O 0.858 1.367 0.644
H 2.311 -0.251 -0.003
C 1.938 -0.609 2.948
C 0.307 0.263 1.390
H 3.623 -1.470 2.196
H -0.364 -1.056 -0.191
N 2.182 -1.055 0.604
C -0.772 -0.275 0.463
N -3.184 0.272 -1.498
N 1.353 -0.665 1.674
O 0.342 -0.281 -2.553
H -3.740 0.934 -0.972
C -1.801 0.725 -1.575
H 0.697 -0.806 -3.274
B -1.018 -0.202 -2.614
H -0.083 0.612 2.341
C -0.093 1.850 -0.225
H -1.601 -0.689 1.036
H -3.241 -0.611 -1.005
H -1.835 1.722 -2.025
H 3.623 -1.124 3.903
N 3.129 -1.253 3.041

NC(=O)N(N)[C@@H]1CN([C@H](N)B(O)O)[C@H](F)O1, C5H13BFN5O4

Rotational constants (GHz): 1.031, 0.276, 0.253

29
C5H13BFN5O4
H 0.602 -0.812 -2.335
O -1.912 -1.374 -2.856
C -0.182 0.450 1.306
H 0.475 -0.590 5.516
F 2.201 0.032 -0.578
H -2.985 0.826 -3.668
N 0.133 -0.504 2.321
H 1.714 1.134 -3.072
H -2.806 -1.479 -3.185
H 0.282 1.894 -3.382
H 1.688 1.943 -0.820
C 0.061 0.140 -2.364
C -0.647 -0.164 -0.009
H -1.731 -0.131 -0.100
O -2.101 0.987 -3.337
C -0.099 -0.125 3.652
H 1.273 -1.497 4.262
H -0.322 -1.208 -0.097
N 0.518 -0.913 4.569
O -0.853 0.785 3.933
H 0.895 -2.137 1.498
N 1.212 -1.378 2.086
O 1.002 1.204 0.939
C 1.227 1.057 -0.400
H 1.935 -0.873 1.582
N -0.006 0.696 -0.995
H -0.897 1.143 1.733
B -1.419 -0.104 -2.892
N 0.741 0.997 -3.307

NC[C@@H](N)C(=O)NCC(N)=O, C5H12N4O2

Rotational constants (GHz): 2.068, 0.549, 0.528

23
C5H12N4O2
H 2.828 0.414 -2.679
N 0.622 -1.765 -1.326
O -1.727 -0.026 3.679
C 1.769 0.339 -0.931
C -0.655 0.187 -0.511
C -2.155 -0.371 1.340
H -0.832 2.221 2.990
H 1.613 1.419 -0.892
O -1.083 1.334 -0.620
N -1.095 -0.688 0.406
H -2.915 0.206 0.811
H 1.983 -0.011 0.080
H -0.627 -1.581 0.422
C -1.671 0.426 2.550
H -1.162 1.959 1.285
H -2.588 -1.293 1.711
C 0.471 -0.318 -1.399
N 2.866 -0.082 -1.798
N -1.198 1.654 2.247
H -0.011 -2.226 -1.964
H 1.565 -1.991 -1.621
H 0.245 0.051 -2.405
H 3.757 0.140 -1.376